Deprotonation enthalpies, computed (gas phase, 298.15 K, ±0.02 eV):

**O=[N+]([O-])c1ccc(CO)[nH]1**

ion formed: atom | deprotonation enthalpy (eV)
- O=[N+]([O-])c1ccc(CO)[n-]1: N | 14.288
- O=[N+]([O-])c1ccc(C[O-])[nH]1: O | 15.206

**N#Cc1cccc(C(=O)NCC(F)(F)F)c1**

- N#Cc1cccc(C(=O)[N-]CC(F)(F)F)c1: N | 14.405

**COC(=O)c1ccccc1C(C)=O**

- [CH2-]C(=O)c1ccccc1C(=O)OC: C | 15.566